Cube of single atoms of H, O and Si, Si7H6O6, computed

Start (Å):
Si 0.05 -0.02 0.03
O 1.39 -0.01 0.01
H 2.82 0.03 0.04
Si 3.14 1.26 -0.03
O 2.95 2.69 0.04
H 1.91 3.17 -0.09
Si 0.53 2.98 0.12
O -0.03 2.07 0.06
H -0.06 -0.04 2.33
Si 2.02 0.03 2.99
O 2.99 0.45 3.08
H 3.06 2.03 3.14
Si 2.80 3.08 3.07
O 1.20 3.10 3.05
H -0.00 2.89 3.14
Si 0.01 1.47 3.12
O 3.08 0.08 1.51
H 3.04 3.06 1.47
Si -0.02 3.14 1.49

Relaxed: Si7H6O6
Energy released: 1755 kcal/mol, ±2%

Relaxed positions (Å):
Si (-0.34, 0.40, -1.12); O (1.15, 0.22, -0.48); H (3.57, -0.64, 1.62); Si (2.75, 0.60, -0.19); O (2.33, 2.27, 0.42); H (3.11, 2.69, 0.90); Si (-0.29, 3.63, -0.78); O (-0.48, 2.06, -1.24); H (-0.82, 0.14, 1.75); Si (2.11, 0.17, 3.27); O (2.84, 1.80, 3.64); H (3.36, 1.70, 4.44); Si (3.05, 3.69, 3.17); O (1.58, 3.84, 2.34); H (-0.71, 1.67, 3.61); Si (0.06, 1.09, 2.48); O (2.83, -0.03, 1.56); H (3.91, 3.27, 1.93); Si (0.86, 2.88, 1.23)

Heated to 2200 K, 1.5 ps at each temperature: Si6H4O4 and SiH2O2